# Conformers, calculated (gas phase, atoms numbered as in the SMILES, hydrogens last, from a machine-learned potential, ±0.004 eV)

## C=CCSCN(C)C

conformer: shape | relative energy (eV)
- 1: C1-C2-C3-S4 110°; C2-C3-S4-C5 -66°; C3-S4-C5-N6 -63°; S4-C5-N6-C7 165° | 0.000
- 2: C1-C2-C3-S4 115°; C2-C3-S4-C5 -64°; C3-S4-C5-N6 -95°; S4-C5-N6-C7 -65° | 0.013
- 3: C1-C2-C3-S4 4°; C2-C3-S4-C5 74°; C3-S4-C5-N6 99°; S4-C5-N6-C7 -63° | 0.079
- 4: C1-C2-C3-S4 -115°; C2-C3-S4-C5 69°; C3-S4-C5-N6 178°; S4-C5-N6-C7 -64° | 0.087
- 5: C1-C2-C3-S4 115°; C2-C3-S4-C5 168°; C3-S4-C5-N6 -97°; S4-C5-N6-C7 -64° | 0.092

## CC(C)c1csc(CN)n1

- 1: C1-C2-C4-C5 -117°; S6-C7-C8-N9 164°; C7-C8-N9-H21 -62° | 0.000
- 2: C1-C2-C4-C5 -119°; S6-C7-C8-N9 -180°; C7-C8-N9-H21 57° | 0.003
- 3: C1-C2-C4-C5 119°; S6-C7-C8-N9 -109°; C7-C8-N9-H21 -57° | 0.037
- 4: C1-C2-C4-C5 118°; S6-C7-C8-N9 -69°; C7-C8-N9-H21 62° | 0.097
- 5: C1-C2-C4-C5 -63°; S6-C7-C8-N9 -68°; C7-C8-N9-H21 -179° | 0.163

## CCO[C@]1(OC(F)(F)F)CCCN1

- 1: C1-C2-O3-C4 172°; C2-O3-C4-O5 -74°; O3-C4-O5-C6 -46°; C4-O5-C6-F7 -42° | 0.000
- 2: C1-C2-O3-C4 179°; C2-O3-C4-O5 56°; O3-C4-O5-C6 83°; C4-O5-C6-F7 -158° | 0.027
- 3: C1-C2-O3-C4 175°; C2-O3-C4-O5 -178°; O3-C4-O5-C6 -48°; C4-O5-C6-F7 -158° | 0.101
- 4: C1-C2-O3-C4 -172°; C2-O3-C4-O5 -67°; O3-C4-O5-C6 -159°; C4-O5-C6-F7 79° | 0.114
- 5: C1-C2-O3-C4 169°; C2-O3-C4-O5 60°; O3-C4-O5-C6 -161°; C4-O5-C6-F7 -37° | 0.123